# Computed conformers (gas phase, atoms numbered as in the SMILES, hydrogens last, from a machine-learned potential, ±0.1 kcal/mol)

## CC(=O)O[C@H]1CO[C@H](C=O)C1

| conformer | shape | relative energy (kcal/mol) |
| --- | --- | --- |
| 1 | C1-C2-O4-C5 180°; C2-O4-C5-C6 168°; O7-C8-C9-O10 149° | 0.00 |
| 2 | C1-C2-O4-C5 -179°; C2-O4-C5-C6 79°; O7-C8-C9-O10 -151° | 0.25 |
| 3 | C1-C2-O4-C5 180°; C2-O4-C5-C6 168°; O7-C8-C9-O10 -152° | 0.71 |
| 4 | C1-C2-O4-C5 178°; C2-O4-C5-C6 72°; O7-C8-C9-O10 -150° | 1.27 |
| 5 | C1-C2-O4-C5 -178°; C2-O4-C5-C6 79°; O7-C8-C9-O10 -8° | 1.52 |

## CC(=O)O[C@H]1CO[C@@H](C=O)C1

| conformer | shape | relative energy (kcal/mol) |
| --- | --- | --- |
| 1 | C1-C2-O4-C5 172°; C2-O4-C5-C6 173°; O7-C8-C9-O10 165° | 0.00 |
| 2 | C1-C2-O4-C5 -179°; C2-O4-C5-C6 80°; O7-C8-C9-O10 174° | 0.50 |
| 3 | C1-C2-O4-C5 179°; C2-O4-C5-C6 78°; O7-C8-C9-O10 -151° | 1.79 |
| 4 | C1-C2-O4-C5 -177°; C2-O4-C5-C6 72°; O7-C8-C9-O10 4° | 2.11 |
| 5 | C1-C2-O4-C5 -180°; C2-O4-C5-C6 169°; O7-C8-C9-O10 -149° | 2.87 |

## CC(=O)O[C@H]1CO[C@@H](C=[N+]=[N-])C1

| conformer | shape | relative energy (kcal/mol) |
| --- | --- | --- |
| 1 | C1-C2-O4-C5 179°; C2-O4-C5-C6 76°; O7-C8-C9-N10 -93° | 0.00 |
| 2 | C1-C2-O4-C5 178°; C2-O4-C5-C6 76°; O7-C8-C9-N10 -94° | 0.01 |
| 3 | C1-C2-O4-C5 -178°; C2-O4-C5-C6 80°; O7-C8-C9-N10 -93° | 0.37 |
| 4 | C1-C2-O4-C5 -179°; C2-O4-C5-C6 169°; O7-C8-C9-N10 -92° | 1.45 |
| 5 | C1-C2-O4-C5 180°; C2-O4-C5-C6 170°; O7-C8-C9-N10 78° | 1.54 |

## CC(=O)O[C@H]1CO[C@@H](N(C)C)C1

| conformer | shape | relative energy (kcal/mol) |
| --- | --- | --- |
| 1 | C1-C2-O4-C5 -180°; C2-O4-C5-C6 79°; O7-C8-N9-C10 57° | 0.00 |
| 2 | C1-C2-O4-C5 -179°; C2-O4-C5-C6 169°; O7-C8-N9-C10 -71° | 1.22 |
| 3 | C1-C2-O4-C5 -179°; C2-O4-C5-C6 69°; O7-C8-N9-C10 -178° | 1.30 |
| 4 | C1-C2-O4-C5 179°; C2-O4-C5-C6 76°; O7-C8-N9-C10 54° | 1.34 |
| 5 | C1-C2-O4-C5 -179°; C2-O4-C5-C6 172°; O7-C8-N9-C10 -56° | 1.94 |